Distorted molecules, calculated positions (Å) and forces (eV/Å, ±0.009). Atoms in the order of the SMILES, hydrogens last

# CC(C)/C(O)=C\C(=O)CC1CC1

Energy above the relaxed shape: 11.296 eV

Positions:
C1 -0.788 1.915 -3.343
C2 -0.201 1.618 -1.968
C3 0.903 2.387 -1.666
C4 0.489 0.041 -2.012
O5 1.004 -0.123 -3.118
C6 0.427 -0.547 -0.704
C7 -0.126 -0.554 0.328
O8 -0.633 0.671 0.717
C9 -0.273 -1.594 1.390
C10 -0.835 -1.144 2.774
C11 -0.657 -2.232 3.755
C12 0.015 -0.945 3.850
H13 -1.291 2.786 -3.205
H14 -1.503 1.068 -3.425
H15 -0.114 1.651 -4.043
H16 -0.735 1.764 -1.234
H17 1.457 2.366 -0.793
H18 1.807 2.447 -2.455
H19 0.801 3.463 -1.774
H20 1.362 -1.100 -2.809
H21 0.669 -1.632 -1.006
H22 -0.944 -2.321 0.911
H23 0.486 -2.103 1.402
H24 -1.692 -0.850 2.867
H25 -0.010 -3.066 3.742
H26 -1.506 -2.292 4.614
H27 -0.039 -0.112 4.337
H28 1.207 -0.947 3.430

Forces:
C1 -1.788 -4.178 3.692
C2 4.579 -5.672 -7.984
C3 6.848 5.079 -3.132
C4 -6.576 8.647 8.324
O5 3.379 -6.661 -1.007
C6 10.096 -5.641 -21.072
C7 -10.539 8.023 18.133
O8 1.109 -3.474 -0.706
C9 -9.015 4.851 -1.101
C10 7.121 -5.620 -5.697
C11 -2.855 -0.367 5.053
C12 7.923 -1.573 -2.862
H13 -1.107 2.767 -0.920
H14 -0.385 0.810 -0.316
H15 2.283 0.649 -2.690
H16 -6.453 0.208 6.988
H17 0.417 -1.046 2.332
H18 -1.670 -1.160 0.997
H19 -1.245 0.560 0.232
H20 0.058 2.142 -2.549
H21 0.814 0.237 0.523
H22 -0.577 0.043 0.321
H23 8.656 -5.155 1.151
H24 -9.086 3.820 -0.002
H25 0.249 -0.778 -0.609
H26 1.862 -0.289 -2.367
H27 -1.017 4.065 3.906
H28 -3.078 -0.283 1.363

# O[C@H](F)/C=C\S

Energy above the relaxed shape: 4.387 eV

Positions:
O1 -1.672 -0.646 -1.257
C2 -0.875 0.240 -0.510
F3 -0.176 1.064 -1.211
C4 0.336 -0.894 -0.119
C5 1.304 -0.448 0.818
S6 1.795 0.952 1.595
H7 -2.343 0.179 -1.269
H8 -1.280 0.665 0.468
H9 0.031 -1.651 -0.419
H10 1.908 -1.247 1.154
H11 1.052 1.748 0.454

Forces:
O1 -3.315 5.879 0.549
C2 4.699 -7.115 4.063
F3 0.302 3.669 -2.448
C4 3.673 17.384 7.862
C5 -2.335 -4.432 -2.867
S6 -2.042 3.335 -2.795
H7 0.218 -3.652 -1.396
H8 -0.103 -0.142 -1.700
H9 -3.640 -12.995 -4.401
H10 0.846 -0.935 0.356
H11 1.697 -0.996 2.775

# OC[C@H]1O[C@H]1Oc1ccccc1

Energy above the relaxed shape: 0.653 eV

Positions:
O1 -1.515 -4.009 -0.858
C2 -0.663 -2.965 -1.298
C3 -1.446 -1.706 -1.513
O4 -1.767 -0.973 -0.392
C5 -0.935 -0.403 -1.119
O6 0.359 -0.323 -0.660
C7 0.634 0.742 0.170
C8 -0.353 1.444 0.852
C9 0.021 2.504 1.674
C10 1.357 2.850 1.823
C11 2.333 2.127 1.143
C12 1.976 1.074 0.314
H13 -1.878 -3.740 -0.012
H14 -0.235 -3.296 -2.243
H15 0.145 -2.782 -0.592
H16 -2.219 -1.753 -2.271
H17 -1.292 0.512 -1.579
H18 -1.392 1.158 0.768
H19 -0.744 3.052 2.206
H20 1.637 3.671 2.467
H21 3.376 2.386 1.254
H22 2.717 0.505 -0.228

Forces:
O1 -0.028 -0.071 0.052
C2 -0.070 0.076 -0.004
C3 0.814 -0.994 -2.097
O4 -5.948 -2.753 6.502
C5 4.047 3.324 -4.244
O6 0.927 0.294 0.100
C7 -0.058 -0.188 -0.142
C8 -0.010 0.004 0.000
C9 0.002 0.008 0.002
C10 -0.012 0.037 0.040
C11 0.003 -0.010 0.000
C12 0.037 0.031 0.026
H13 -0.005 -0.049 0.011
H14 -0.025 0.020 0.027
H15 0.044 0.000 0.016
H16 -0.069 -0.001 0.075
H17 0.344 0.253 -0.356
H18 0.013 0.030 0.010
H19 0.001 0.005 0.004
H20 -0.007 -0.016 -0.017
H21 0.003 0.003 0.000
H22 -0.004 -0.001 -0.007

# O=C(O)[C@@H]1C=C[C@H](Cl)C=C1

Energy above the relaxed shape: 0.916 eV

Positions:
O1 2.103 1.851 0.492
C2 0.817 1.860 0.527
O3 0.137 2.996 0.189
C4 0.027 0.660 0.745
C5 0.846 -0.504 0.935
C6 0.587 -1.696 0.267
C7 -0.492 -1.910 -0.694
Cl8 0.257 -2.393 -2.315
C9 -1.245 -0.600 -0.988
C10 -1.042 0.508 -0.375
H11 0.746 3.703 0.091
H12 -0.560 0.869 1.712
H13 1.623 -0.549 1.708
H14 1.288 -2.565 0.458
H15 -1.120 -2.723 -0.496
H16 -2.038 -0.633 -1.732
H17 -1.728 1.358 -0.490

Forces:
O1 -4.908 0.189 0.512
C2 5.991 2.185 -1.663
O3 -1.059 -2.154 0.868
C4 -3.325 0.873 0.720
C5 0.404 -4.245 -0.715
C6 2.069 0.683 2.047
C7 0.607 2.763 -1.874
Cl8 -0.051 -0.105 0.246
C9 -0.714 -3.501 -1.214
C10 0.720 2.813 2.710
H11 1.177 0.798 -0.149
H12 0.571 -0.225 -1.099
H13 -0.275 0.416 -0.571
H14 -1.051 1.108 -0.172
H15 -0.957 -1.012 0.488
H16 0.163 -0.273 0.094
H17 0.639 -0.313 -0.230